**Tautomers, calculated (gas phase, 298.15 K, ±0.5 kcal/mol)**

tautomer A: tautomer B, ΔH (A to B) (kcal/mol), ΔG (A to B) (kcal/mol), B at equilibrium (%)
- CC(O)=NC1CN(Cl)CCO1: CC(=O)NC1CN(Cl)CCO1, -9.6, -10.8, >99
- C=C(O)NC1CN(Cl)CCO1: CC(=O)NC1CN(Cl)CCO1, -24.3, -25.5, >99
- CC(O)=NC1CN(N)CCO1: CC(=O)NC1CN(N)CCO1, -11.5, -12.4, >99
- C=C(O)NC1CN(N)CCO1: CC(=O)NC1CN(N)CCO1, -25.2, -25.1, >99
- C=C(O)NC1CN(N=C(C)O)CCO1: CC(=O)NC1CN(NC(C)=O)CCO1, -27.0, -28.7, >99
- CC(=O)NC1CN(N=C(C)O)CCO1: CC(=O)NC1CN(NC(C)=O)CCO1, -3.9, -4.7, >99
- C=C(O)NN1CCOC(N=C(C)O)C1: CC(=O)NC1CN(NC(C)=O)CCO1, -30.8, -33.0, >99
- CC(O)=NC1CN(N=C(C)O)CCO1: CC(=O)NC1CN(NC(C)=O)CCO1, -13.8, -15.8, >99
- CC(O)=NC1CN(O)CCO1: CC(=O)NC1CN(O)CCO1, -11.8, -11.7, >99
- C=C(O)NC1CN(O)CCO1: CC(=O)NC1CN(O)CCO1, -23.1, -23.2, >99
- CC(O)=NC1CN(S)CCO1: CC(=O)NC1CN(S)CCO1, -9.5, -10.7, >99
- C=C(O)NC1CN(S)CCO1: CC(=O)NC1CN(S)CCO1, -23.1, -24.4, >99
- C=C(O)NC1CN(c2ccccc2)CCO1: CC(=O)NC1CN(c2ccccc2)CCO1, -22.5, -23.9, >99
- CC(O)=NC1CN(c2ccccc2)CCO1: CC(=O)NC1CN(c2ccccc2)CCO1, -10.0, -11.1, >99